Electron affinities of radicals, calculated (isolated molecules, 298.15 K, ±0.02 eV):

radical,anion,electron affinity (eV)
CC1CCC[N]C1,CC1CCC[N-]C1,0.771
CC1CCCCN[C]1C=O,CC1CCCCN[C-]1C=O,1.124
CC1CCC[N]C1C(F)F,CC1CCC[N-]C1C(F)F,1.280
CC1CCCC[N]C1C=O,CC1CCCC[N-]C1C=O,1.402
CC1CCCN1B([O])O,CC1CCCN1B([O-])O,3.017